Calculated conformers (isolated molecules, atoms numbered as in the SMILES, hydrogens last, ±0.1 kcal/mol)

CS/C(=C/C1CCC1)C1CC1:

conformer: shape, ΔE (kcal/mol)
- 1: C1-S2-C3-C4 -137°; C3-C4-C5-C6 -137°; S2-C3-C9-C10 116°, 0.00
- 2: C1-S2-C3-C4 133°; C3-C4-C5-C6 64°; S2-C3-C9-C10 -38°, 0.97
- 3: C1-S2-C3-C4 -99°; C3-C4-C5-C6 134°; S2-C3-C9-C10 53°, 1.13

CC(C)(C)[C@H](Br)CCc1ccc([N+](=O)[O-])cc1:

- 1: C1-C2-C5-Br6 -173°; C2-C5-C7-C8 -170°; C5-C7-C8-C9 59°; C7-C8-C9-C10 -102°; C11-C12-N13-O14 -1°, 0.00
- 2: C1-C2-C5-Br6 -174°; C2-C5-C7-C8 -168°; C5-C7-C8-C9 179°; C7-C8-C9-C10 -89°; C11-C12-N13-O14 -180°, 1.04
- 3: C1-C2-C5-Br6 -69°; C2-C5-C7-C8 61°; C5-C7-C8-C9 170°; C7-C8-C9-C10 -84°; C11-C12-N13-O14 179°, 3.13

NC[C@H]1CCN(F)C(=O)C1:

- 1: H11-N1-C2-C3 72°; N1-C2-C3-C4 62°, 0.00
- 2: H11-N1-C2-C3 -162°; N1-C2-C3-C4 -60°, 0.50
- 3: H11-N1-C2-C3 74°; N1-C2-C3-C4 175°, 0.67
- 4: H11-N1-C2-C3 165°; N1-C2-C3-C4 -69°, 0.75
- 5: H11-N1-C2-C3 63°; N1-C2-C3-C4 176°, 0.78

C[Si](C)(C)[C@H]1C[C@H](F)[C@H](Br)CN1:

- 1: C1-Si2-C5-C6 -174°; Si2 on C5 equatorial; F8 on C7 axial; Br10 on C9 equatorial, 0.00
- 2: C1-Si2-C5-C6 -71°, 6.86
- 3: C1-Si2-C5-C6 -52°, 7.47

COc1ccc(C=C=CCC(C)(C)C)cc1:

- 1: C1-O2-C3-C4 179°; C5-C6-C7-C8 -2°; C8-C9-C10-C11 -120°; C9-C10-C11-C12 178°, 0.00
- 2: C1-O2-C3-C4 180°; C5-C6-C7-C8 -176°; C8-C9-C10-C11 119°; C9-C10-C11-C12 62°, 0.16
- 3: C1-O2-C3-C4 1°; C5-C6-C7-C8 178°; C8-C9-C10-C11 -112°; C9-C10-C11-C12 -60°, 0.24
- 4: C1-O2-C3-C4 2°; C5-C6-C7-C8 -177°; C8-C9-C10-C11 118°; C9-C10-C11-C12 -60°, 0.31

N#C[C@H]1C[C@H](CN)OC1=O:

- 1: C4-C5-C6-N7 -57°; C5-C6-N7-H17 -81°, 0.00
- 2: C4-C5-C6-N7 -57°; C5-C6-N7-H17 170°, 0.52
- 3: C4-C5-C6-N7 178°; C5-C6-N7-H17 -177°, 1.62
- 4: C4-C5-C6-N7 -177°; C5-C6-N7-H17 56°, 1.78